**Calculated deprotonation enthalpies of CC(N)c1cnon1 (isolated molecules, 298.15 K, ±0.5 kcal/mol)**

| ion formed | atom | deprotonation enthalpy (kcal/mol) |
| --- | --- | --- |
| CC([NH-])c1cnon1 | N | 377.8 |